Computed isomers (gas phase, 298.15 K)

C10H17N (±0.009 eV):

isomer: ΔH relative to the lowest isomer listed (eV)
C#CC/C(CC(C)(C)C)=N/C: 0.002
C#CC/C(CC(C)(C)C)=N\C: 0.000

C9H10OS2 (±0.01 eV):

C=C(CO/C=C/S)c1cccs1: 0.050
C=C(CO/C=C\S)c1cccs1: 0.000

C5H8F3NOS (±0.02 eV):

CN(C)C(=S)COC(F)(F)F: 0.650
CN(CC(F)(F)F)C(=O)CS: 0.000

C14H21N3O3S (±0.013 eV):

Cc1cccc([C@H](N)S(C)(=O)=O)c1C(=O)N[C@H]1CCCN1: 0.058
Cc1cccc([C@H](N)S(C)(=O)=O)c1C(=O)N[C@@H]1CCCN1: 0.000

C12H21NO2 (±0.011 eV):

OCC[C@H]1O[C@@H]2CCCC[C@]23NCC[C@H]13: 0.161
OCC[C@H]1O[C@H]2CCCC[C@@]23NCC[C@@H]13: 0.103
OCC[C@H]1O[C@H]2CCCC[C@]23NCC[C@H]13: 0.000

C14H14BrN2O2P (±0.013 eV):

CP(C)c1nnc(C(=O)O[C@H]2C[C@H]2Br)c2ccccc12: 0.015
CP(C)c1nnc(C(=O)O[C@H]2C[C@@H]2Br)c2ccccc12: 0.000

C8H7ClS (±0.009 eV):

S/C=C\c1ccc(Cl)cc1: 0.025
S/C=C/c1ccc(Cl)cc1: 0.000

C10H11N3O (±0.01 eV):

N#C[C@H]1C[C@@H](NO)Cc2cnccc21: 0.011
N#C[C@H]1C[C@H](NO)Cc2cnccc21: 0.000